Computed bonds broken and formed (isolated molecules, 298.15 K, bond dissociation enthalpies in kcal/mol, ±0.5 kcal/mol)

COC(=O)CC(=S)C=O + Cl (hydrogen chloride) → COC(=O)CC(=S)Cl + C=O (formaldehyde)
Broken: C-C in COC(=O)CC(=S)C=O 78.6, Cl-H in Cl (hydrogen chloride) 103.0
Formed: C-Cl in COC(=O)CC(=S)Cl 79.6, C-H in C=O (formaldehyde) 88.1
ΔH = 181.6 - 167.7 = 13.9 kcal/mol